## Geometry and vibrations of C[C@@H](Br)CC(N)=O, C4H8BrNO, computed (isolated molecules, Å, at the energy minimum)

Harmonic vibrations (cm^-1): 37, 74, 140, 250, 277, 310, 371, 383, 432, 534, 562, 589, 722, 878, 919, 945, 1028, 1092, 1117, 1160, 1193, 1286, 1290, 1359, 1418, 1424, 1473, 1494, 1504, 1634, 1775, 3038, 3044, 3099, 3112, 3130, 3144, 3594, 3730
Zero-point energy: 320.4 kJ/mol
Entropy at 298.15 K (vibrations below 60 cm^-1 counted as 60): 385.0 J/(mol K)
Rotational constants (GHz): 2.470, 1.167, 0.928

15
C[C@@H](Br)CC(N)=O
H -0.406 0.879 -2.403
H 0.619 2.080 -1.600
C 0.517 -0.799 1.349
H 0.085 -2.674 0.641
H -1.133 2.317 -1.680
O 0.606 -0.082 2.325
N 0.410 -2.152 1.433
H -0.470 1.522 0.597
C -0.348 1.574 -1.566
H 1.555 0.245 -0.159
Br -2.253 0.000 -0.159
H 0.241 -2.534 2.347
H 0.482 -0.995 -0.821
C 0.575 -0.226 -0.054
C -0.480 0.843 -0.251